# Calculated enthalpies of homolysis (gas phase, 298.15 K, machine-learned potential, ±0.6 kcal/mol)

## O=C(C=Cc1ccc(C(F)(F)F)cc1)C[SiH3]

bond	radicals formed	enthalpy of homolysis (kcal/mol)
C-Si	[CH2]C(=O)C=Cc1ccc(C(F)(F)F)cc1 + [SiH3]	81.6
C-C	O=[C]C=Cc1ccc(C(F)(F)F)cc1 + [CH2][SiH3]	82.9
Si-H	O=C(C=Cc1ccc(C(F)(F)F)cc1)C[SiH2] + hydrogen atom ([H])	92.0
C-H	O=C([CH][SiH3])C=Cc1ccc(C(F)(F)F)cc1 + hydrogen atom ([H])	93.9
C-C	O=[C]C[SiH3] + [CH]=Cc1ccc(C(F)(F)F)cc1	96.2
C-H	O=C(C=[C]c1ccc(C(F)(F)F)cc1)C[SiH3] + hydrogen atom ([H])	102.3
C-H	O=C([C]=Cc1ccc(C(F)(F)F)cc1)C[SiH3] + hydrogen atom ([H])	109.3
C-C	O=C(C=Cc1cc[c]cc1)C[SiH3] + F[C](F)F	110.3
C-H	O=C(C=Cc1[c]cc(C(F)(F)F)cc1)C[SiH3] + hydrogen atom ([H])	112.7
C-H	O=C(C=Cc1c[c]c(C(F)(F)F)cc1)C[SiH3] + hydrogen atom ([H])	114.2
C-F	O=C(C=Cc1ccc([C](F)F)cc1)C[SiH3] + fluorine atom ([F])	116.6
C-C	[CH]=CC(=O)C[SiH3] + FC(F)(F)c1cc[c]cc1	116.8

## C=Cc1cccc(NCOC(C)=O)c1

bond	radicals formed	enthalpy of homolysis (kcal/mol)
C-N	C=Cc1cccc([NH])c1 + [CH2]OC(C)=O	78.2
C-O	[CH2]Nc1cccc(C=C)c1 + CC([O])=O	85.4
N-H	C=Cc1cccc([N]COC(C)=O)c1 + hydrogen atom ([H])	92.7
C-C	C=Cc1cccc(NCO[C]=O)c1 + methyl radical ([CH3])	93.9
C-H	C=Cc1cccc(N[CH]OC(C)=O)c1 + hydrogen atom ([H])	97.7
C-H	[CH2]C(=O)OCNc1cccc(C=C)c1 + hydrogen atom ([H])	98.5
C-O	C=Cc1cccc(NC[O])c1 + acetyl radical (C[C]=O)	102.0
C-H	C=[C]c1cccc(NCOC(C)=O)c1 + hydrogen atom ([H])	103.8
C-N	C=Cc1c[c]ccc1 + CC(=O)OC[NH]	104.4
C-H	[CH]=Cc1cccc(NCOC(C)=O)c1 + hydrogen atom ([H])	110.9
C-H	C=Cc1[c]c(NCOC(C)=O)ccc1 + hydrogen atom ([H])	112.2
C-H	C=Cc1c[c]cc(NCOC(C)=O)c1 + hydrogen atom ([H])	112.6
C-H	C=Cc1cc[c]c(NCOC(C)=O)c1 + hydrogen atom ([H])	113.1
C-H	C=Cc1[c]ccc(NCOC(C)=O)c1 + hydrogen atom ([H])	113.3
C-C	vinyl radical ([CH]=C) + CC(=O)OCNc1c[c]ccc1	115.8

## NCNC(=O)NCN

bond	radicals formed	enthalpy of homolysis (kcal/mol)
C-N	amino radical ([NH2]) + [CH2]NC(=O)NCN	83.8
C-N	[CH2]N + [NH]C(=O)NCN	87.6
C-H	N[CH]NC(=O)NCN + hydrogen atom ([H])	94.8
C-N	[NH]CN + NCN[C]=O	94.9
N-H	[NH]CNC(=O)NCN + hydrogen atom ([H])	102.7
N-H	NC[N]C(=O)NCN + hydrogen atom ([H])	103.0

## C=CCNC=Cc1ccc([N+](=O)[O-])cc1

bond	radicals formed	enthalpy of homolysis (kcal/mol)
C-N	allyl radical ([CH2]C=C) + [NH]C=Cc1ccc([N+](=O)[O-])cc1	53.3
C-N	C=CCNC=Cc1cc[c]cc1 + O=[N+][O-]	75.7
C-H	C=C[CH]NC=Cc1ccc([N+](=O)[O-])cc1 + hydrogen atom ([H])	78.1
N-H	C=CC[N]C=Cc1ccc([N+](=O)[O-])cc1 + hydrogen atom ([H])	82.2
C-C	vinyl radical ([CH]=C) + [CH2]NC=Cc1ccc([N+](=O)[O-])cc1	91.2
C-N	C=CC[NH] + [CH]=Cc1ccc([N+](=O)[O-])cc1	102.0
C-H	C=CCN[C]=Cc1ccc([N+](=O)[O-])cc1 + hydrogen atom ([H])	105.7
C-H	C=CCNC=[C]c1ccc([N+](=O)[O-])cc1 + hydrogen atom ([H])	105.9
C-H	C=[C]CNC=Cc1ccc([N+](=O)[O-])cc1 + hydrogen atom ([H])	108.7
C-H	[CH]=CCNC=Cc1ccc([N+](=O)[O-])cc1 + hydrogen atom ([H])	111.9
C-H	C=CCNC=Cc1[c]cc([N+](=O)[O-])cc1 + hydrogen atom ([H])	112.0
C-H	C=CCNC=Cc1c[c]c([N+](=O)[O-])cc1 + hydrogen atom ([H])	115.1
C-C	[CH]=CNCC=C + O=[N+]([O-])c1cc[c]cc1	120.2